**Conformers (calculated, isolated molecules, atoms numbered as in the SMILES, hydrogens last, ±0.004 eV)**

CN(C)c1ccc(Oc2ccccc2)s1

conformer,shape,energy above the lowest (eV)
1,C1-N2-C4-C5 142°; C6-C7-O8-C9 106°; C7-O8-C9-C10 -12°,0.000
2,C1-N2-C4-C5 -5°; C6-C7-O8-C9 -13°; C7-O8-C9-C10 -67°,0.088

CC[C@@](O)(C#N)[S@@](C)=O

conformer,shape,energy above the lowest (eV)
1,C1-C2-C3-O4 -66°; C2-C3-O4-H15 -160°; C2-C3-S7-C8 50°; hydrogen bond O4-H···O9 1.98 Å,0.000
2,C1-C2-C3-O4 177°; C2-C3-O4-H15 -160°; C2-C3-S7-C8 50°; hydrogen bond O4-H···O9 1.97 Å,0.003
3,C1-C2-C3-O4 -54°; C2-C3-O4-H15 -72°; C2-C3-S7-C8 -47°; hydrogen bond O4-H···O9 2.22 Å,0.068
4,C1-C2-C3-O4 -63°; C2-C3-O4-H15 -42°; C2-C3-S7-C8 -168°,0.114
5,C1-C2-C3-O4 54°; C2-C3-O4-H15 -44°; C2-C3-S7-C8 -165°,0.130

18
CC[C@@](O)(C#N)[S@@](C)=O conformer 1, 0.000 eV
C 2.286 -0.548 0.135
C 1.045 0.321 -0.031
C -0.209 -0.368 0.478
O -0.516 -1.476 -0.297
C -0.066 -0.723 1.908
N 0.060 -0.976 3.029
S -1.747 0.718 0.453
C -1.608 1.294 -1.239
O -2.810 -0.325 0.427
H 2.168 -1.486 -0.402
H 3.157 -0.031 -0.261
H 2.471 -0.772 1.184
H 0.888 0.542 -1.085
H 1.164 1.265 0.504
H -1.461 -1.662 -0.133
H -1.405 0.447 -1.891
H -0.838 2.059 -1.313
H -2.581 1.722 -1.468

18
CC[C@@](O)(C#N)[S@@](C)=O conformer 2, 0.003 eV
C 0.715 -1.890 -0.289
C 1.074 -0.556 0.350
C 0.500 0.646 -0.379
O 0.802 1.815 0.300
C 0.986 0.685 -1.776
N 1.365 0.681 -2.869
S -1.380 0.641 -0.560
C -1.770 0.297 1.157
O -1.629 2.099 -0.738
H 1.048 -1.931 -1.325
H -0.360 -2.072 -0.278
H 1.194 -2.703 0.251
H 0.737 -0.501 1.384
H 2.156 -0.421 0.365
H 0.166 2.483 -0.020
H -1.584 -0.750 1.383
H -1.187 0.960 1.792
H -2.831 0.516 1.253

18
CC[C@@](O)(C#N)[S@@](C)=O conformer 3, 0.068 eV
C -2.158 0.702 0.341
C -0.895 0.111 -0.270
C 0.349 0.494 0.525
O 0.475 1.877 0.693
C 0.382 -0.161 1.834
N 0.422 -0.770 2.816
S 1.943 0.051 -0.361
C 1.556 -1.628 -0.855
O 1.853 0.910 -1.571
H -2.319 0.317 1.347
H -2.094 1.785 0.397
H -3.022 0.436 -0.265
H -0.976 -0.975 -0.307
H -0.744 0.474 -1.289
H 0.726 2.226 -0.176
H 1.301 -2.209 0.031
H 0.744 -1.614 -1.577
H 2.457 -2.027 -1.313

18
CC[C@@](O)(C#N)[S@@](C)=O conformer 4, 0.114 eV
C -2.040 -1.144 0.982
C -1.427 -0.262 -0.096
C 0.021 0.108 0.192
O 0.203 0.866 1.362
C 0.866 -1.083 0.291
N 1.546 -2.018 0.313
S 0.595 1.174 -1.239
C 2.343 1.149 -0.847
O 0.407 0.412 -2.489
H -2.001 -0.664 1.958
H -1.513 -2.094 1.051
H -3.081 -1.352 0.744
H -1.983 0.676 -0.196
H -1.454 -0.749 -1.071
H -0.500 1.521 1.399
H 2.481 1.468 0.184
H 2.721 0.142 -1.009
H 2.817 1.849 -1.529

CC[C@@](O)(C#N)[S@](C)=O

conformer,shape,energy above the lowest (eV)
1,C1-C2-C3-O4 -60°; C2-C3-O4-H15 -83°; C2-C3-S7-C8 -167°; hydrogen bond O4-H···O9 1.93 Å,0.000
2,C1-C2-C3-O4 -176°; C2-C3-O4-H15 -82°; C2-C3-S7-C8 -169°; hydrogen bond O4-H···O9 1.93 Å,0.008
3,C1-C2-C3-O4 -62°; C2-C3-O4-H15 -159°; C2-C3-S7-C8 -89°; hydrogen bond O4-H···O9 2.07 Å,0.073
4,C1-C2-C3-O4 178°; C2-C3-O4-H15 -151°; C2-C3-S7-C8 -102°; hydrogen bond O4-H···O9 1.92 Å,0.096
5,C1-C2-C3-O4 52°; C2-C3-O4-H15 -160°; C2-C3-S7-C8 -89°; hydrogen bond O4-H···O9 2.04 Å,0.117

18
CC[C@@](O)(C#N)[S@](C)=O conformer 1, 0.000 eV
C 0.428 -1.791 -1.808
C 0.439 -1.403 -0.337
C -0.019 0.037 -0.122
O 0.783 0.972 -0.764
C -1.418 0.222 -0.510
N -2.543 0.326 -0.758
S 0.174 0.393 1.721
C -0.754 1.923 1.781
O 1.614 0.785 1.744
H 1.055 -1.118 -2.387
H -0.583 -1.755 -2.213
H 0.804 -2.805 -1.930
H 1.447 -1.475 0.075
H -0.206 -2.063 0.246
H 1.540 1.108 -0.159
H -1.816 1.707 1.695
H -0.412 2.573 0.977
H -0.531 2.363 2.750

18
CC[C@@](O)(C#N)[S@](C)=O conformer 2, 0.008 eV
C -0.617 1.908 -1.220
C -1.215 0.543 -0.916
C -0.231 -0.465 -0.324
O -0.795 -1.722 -0.155
C 0.993 -0.569 -1.119
N 1.979 -0.589 -1.724
S 0.196 0.122 1.421
C 1.563 -0.995 1.723
O -0.972 -0.447 2.155
H 0.198 1.830 -1.938
H -0.234 2.388 -0.320
H -1.379 2.558 -1.644
H -1.615 0.081 -1.819
H -2.039 0.622 -0.203
H -1.286 -1.663 0.690
H 1.760 -0.934 2.791
H 2.432 -0.665 1.157
H 1.263 -2.002 1.444

18
CC[C@@](O)(C#N)[S@](C)=O conformer 3, 0.073 eV
C 1.045 -1.996 -1.051
C 1.008 -0.866 -0.031
C 0.107 0.276 -0.469
O 0.579 0.837 -1.650
C -1.296 -0.156 -0.601
N -2.403 -0.490 -0.656
S 0.219 1.696 0.758
C -1.071 1.220 1.904
O -0.291 2.845 -0.034
H 1.724 -2.777 -0.716
H 1.390 -1.627 -2.014
H 0.058 -2.437 -1.183
H 2.002 -0.443 0.110
H 0.659 -1.235 0.935
H 0.201 1.732 -1.705
H -1.064 1.969 2.692
H -2.028 1.210 1.389
H -0.837 0.241 2.322

18
CC[C@@](O)(C#N)[S@](C)=O conformer 4, 0.096 eV
C 1.661 0.432 -1.066
C 1.179 1.088 0.220
C -0.226 0.687 0.638
O -0.556 1.304 1.834
C -1.214 0.987 -0.412
N -1.978 1.184 -1.259
S -0.278 -1.165 1.075
C -1.014 -1.851 -0.406
O -1.331 -1.199 2.127
H 2.634 0.830 -1.343
H 0.975 0.622 -1.891
H 1.773 -0.646 -0.948
H 1.180 2.174 0.122
H 1.832 0.836 1.056
H -1.182 0.710 2.292
H -1.082 -2.922 -0.229
H -2.001 -1.420 -0.551
H -0.372 -1.651 -1.262

COc1c(N(C)C)ccc2cncc(N)c12

conformer,shape,energy above the lowest (eV)
1,C1-O2-C3-C4 -82°; C3-C4-N5-C6 164°; C13-C14-N15-H30 -24°,0.000
2,C1-O2-C3-C4 -74°; C3-C4-N5-C6 166°; C13-C14-N15-H30 25°,0.043
3,C1-O2-C3-C4 81°; C3-C4-N5-C6 25°; C13-C14-N15-H30 -164°,0.163

C=C[C@@H](OC(=O)CCC)S(C)(=O)=O

conformer,shape,energy above the lowest (eV)
1,C1-C2-C3-O4 3°; C2-C3-O4-C5 -136°; C3-O4-C5-O6 11°; O4-C5-C7-C8 -165°; C5-C7-C8-C9 70°,0.000
2,C1-C2-C3-O4 2°; C2-C3-O4-C5 -134°; C3-O4-C5-O6 10°; O4-C5-C7-C8 -174°; C5-C7-C8-C9 -179°,0.006
3,C1-C2-C3-O4 152°; C2-C3-O4-C5 -139°; C3-O4-C5-O6 7°; O4-C5-C7-C8 148°; C5-C7-C8-C9 -67°,0.057
4,C1-C2-C3-O4 137°; C2-C3-O4-C5 -141°; C3-O4-C5-O6 -2°; O4-C5-C7-C8 73°; C5-C7-C8-C9 179°,0.058
5,C1-C2-C3-O4 0°; C2-C3-O4-C5 -137°; C3-O4-C5-O6 -4°; O4-C5-C7-C8 -116°; C5-C7-C8-C9 64°,0.059

CC(=O)OCNC(=O)OC[N+](=O)[O-]

conformer,shape,energy above the lowest (eV)
1,C1-C2-O4-C5 180°; C2-O4-C5-N6 69°; O4-C5-N6-C7 90°; C5-N6-C7-O8 7°; N6-C7-O9-C10 -172°,0.000
2,C1-C2-O4-C5 -176°; C2-O4-C5-N6 67°; O4-C5-N6-C7 70°; C5-N6-C7-O8 -163°; N6-C7-O9-C10 -171°,0.047
3,C1-C2-O4-C5 -176°; C2-O4-C5-N6 67°; O4-C5-N6-C7 69°; C5-N6-C7-O8 -165°; N6-C7-O9-C10 -171°,0.048
4,C1-C2-O4-C5 -180°; C2-O4-C5-N6 70°; O4-C5-N6-C7 83°; C5-N6-C7-O8 -173°; N6-C7-O9-C10 172°,0.066
5,C1-C2-O4-C5 179°; C2-O4-C5-N6 176°; O4-C5-N6-C7 80°; C5-N6-C7-O8 -171°; N6-C7-O9-C10 172°,0.172